Calculated forces (±0.00018 hartree/bohr), one bond to hydrogen stretched or pressed. Atoms in the order of the SMILES, hydrogens last

molecule	bond	relaxed length (bohr)	length (bohr)	force on H, away from its neighbour (hartree/bohr)	energy above the relaxed shape (hartree)
N#CC/C=C/C=C\c1ccc([N+](=O)[O-])cc1	C9–H23	2.043	1.798	0.1301	0.0141